# Reaction thermochemistry, computed (isolated molecules, 298.15 K, ±3 kJ/mol)

reaction	reaction enthalpy (kJ/mol)	ΔG (kJ/mol)
N#CC1NC(=O)NC1=O + ClCl -> N#CC1(Cl)NC(=O)NC1=O + Cl	-100	-97
N#CC1NC(=O)NC1=O + C -> C#N + CC1NC(=O)NC1=O	-6	-7
N#CC1NC(=O)NC1=O + O -> NC(=O)C1NC(=O)NC1=O	-119	-68
N#Cc1cc(C2CC2)nc(Cc2ccccc2)n1 + C -> C#N + Cc1cc(C2CC2)nc(Cc2ccccc2)n1	11	7
N#Cc1cc(C2CC2)nc(Cc2ccccc2)n1 + [H][H] -> CCCc1cc(C#N)nc(Cc2ccccc2)n1	-141	-108
N#Cc1cc(C2CC2)nc(Cc2ccccc2)n1 + ClCl -> N#Cc1cc(C2CC2)nc(C(Cl)c2ccccc2)n1 + Cl	-108	-105
N#Cc1cc(C2CC2)nc(Cc2ccccc2)n1 + C -> Cc1ccccc1 + Cc1nc(C#N)cc(C2CC2)n1	11	-6
N#Cc1cc(C2CC2)nc(Cc2ccccc2)n1 + [H][H] -> CC(C)c1cc(C#N)nc(Cc2ccccc2)n1	-147	-114
N#Cc1cc(C2CC2)nc(Cc2ccccc2)n1 + ClCl -> N#Cc1cc(C2CC2)nc(Cc2ccccc2Cl)n1 + Cl	-125	-121
N#Cc1cc(C2CC2)nc(Cc2ccccc2)n1 + O -> NC(=O)c1cc(C2CC2)nc(Cc2ccccc2)n1	-104	-56
N#Cc1cc(C2CC2)nc(Cc2ccccc2)n1 + O[N+](=O)[O-] -> N#Cc1cc(C2CC2)nc(Cc2cccc([N+](=O)[O-])c2)n1 + O	-130	-122
CN(C)c1ncc(S)cn1 + O[N+](=O)[O-] -> CN(C)c1ncc(S)c([N+](=O)[O-])n1 + O	-110	-104
CN(C)c1ncc(S)cn1 + ClCl -> CN(C)c1ncc(S)c(Cl)n1 + Cl	-129	-126
CN(C)c1ncc(S)cn1 + ClCl -> CN(CCl)c1ncc(S)cn1 + Cl	-133	-127
COC1CCCCC1C(C)(C)C + C -> CC(C)C + COC1CCCCC1C	4	-8
COC1CCCCC1C(C)(C)C + ClCl -> CC(C)(C)C1CCCCC1OCCl + Cl	-137	-134
COC1CCCCC1C(C)(C)C + ClCl -> COC1(Cl)CCCCC1C(C)(C)C + Cl	-124	-119